Distorted molecules: calculated positions (Å) and forces (eV/Å, ±0.009); atoms in the order of the SMILES, hydrogens last

C[Si](C)(C)C1CCCC1

Energy above the relaxed shape: 4.864 eV

Positions:
C1 -2.372 -1.006 -0.967
Si2 -0.527 -0.861 -0.940
C3 0.306 -2.356 -0.008
C4 0.148 -0.910 -2.653
C5 -0.092 0.778 -0.130
C6 1.412 1.086 0.107
C7 1.566 1.922 1.162
C8 0.635 1.380 2.226
C9 -0.674 0.923 1.401
H10 -2.656 -1.953 -1.310
H11 -2.866 -0.279 -1.425
H12 -2.787 -1.146 0.131
H13 0.065 -3.251 -0.263
H14 1.378 -2.210 0.019
H15 -0.119 -2.239 1.183
H16 1.209 -0.626 -2.695
H17 -0.286 0.047 -3.171
H18 -0.159 -1.874 -3.262
H19 -0.487 1.502 -0.614
H20 1.916 0.201 0.406
H21 1.821 1.430 -0.735
H22 2.358 2.139 1.571
H23 1.156 3.058 0.915
H24 1.069 0.653 2.675
H25 0.224 2.295 3.004
H26 -1.569 1.501 1.512
H27 -0.897 -0.044 1.874

Forces:
C1 1.397 -2.840 4.970
Si2 0.776 -0.972 0.848
C3 -0.625 7.202 4.767
C4 -1.102 0.985 -2.267
C5 2.212 -4.531 5.453
C6 -1.946 -4.406 -2.183
C7 -9.566 5.824 1.000
C8 -6.031 7.847 -1.766
C9 2.590 -1.754 0.080
H10 -0.387 -1.397 -1.246
H11 -2.131 3.102 -1.949
H12 0.897 0.872 -1.792
H13 -1.552 -5.650 -1.955
H14 0.202 -0.063 0.080
H15 1.334 -0.342 -3.022
H16 -0.035 -0.869 0.022
H17 0.256 -1.809 0.497
H18 0.916 2.053 1.106
H19 -2.646 4.967 -3.542
H20 0.535 -1.453 -0.254
H21 1.796 1.100 -3.499
H22 8.890 1.491 3.491
H23 0.660 -2.481 0.267
H24 2.408 -4.851 3.331
H25 1.574 -2.730 -1.748
H26 -0.115 0.759 -0.120
H27 -0.308 -0.057 -0.568

C#C[C@H]1C[C@@H]1/C=C/S(C)(=O)=O

Energy above the relaxed shape: 0.363 eV

Positions:
C1 -1.700 -0.001 4.154
C2 -1.181 -0.492 3.183
C3 -0.578 -1.070 2.014
C4 -1.385 -1.973 1.127
C5 -1.048 -0.586 0.646
C6 -0.036 -0.430 -0.400
C7 0.029 0.454 -1.317
S8 1.182 0.554 -2.572
C9 2.127 1.998 -2.195
O10 2.034 -0.586 -2.392
O11 0.528 0.781 -3.826
H12 -2.153 0.428 5.012
H13 0.478 -1.287 2.094
H14 -2.407 -2.159 1.415
H15 -0.869 -2.798 0.661
H16 -1.847 0.140 0.662
H17 0.771 -1.156 -0.433
H18 -0.813 1.289 -1.408
H19 1.473 2.865 -2.212
H20 2.596 1.873 -1.224
H21 2.877 2.077 -2.979

Forces:
C1 -0.020 0.015 0.029
C2 0.011 0.000 -0.021
C3 0.004 0.009 -0.037
C4 0.017 0.009 -0.006
C5 -0.060 0.112 -0.029
C6 0.692 -2.947 2.218
C7 -3.513 5.352 -2.130
S8 0.926 -0.550 -0.465
C9 -0.113 0.061 0.046
O10 0.305 -0.086 -0.230
O11 -0.075 0.032 0.241
H12 0.004 -0.006 -0.005
H13 0.005 -0.008 -0.001
H14 -0.001 0.012 -0.009
H15 0.005 -0.003 -0.005
H16 -0.002 0.017 -0.010
H17 -0.021 -0.253 0.254
H18 1.838 -1.745 0.170
H19 0.014 0.016 0.001
H20 0.001 -0.009 0.001
H21 -0.018 -0.024 -0.012

CCC(=O)/C=C\[C@H](O)c1ccncc1

Energy above the relaxed shape: 0.335 eV

Positions:
C1 -3.110 -3.125 -1.622
C2 -1.633 -3.092 -1.249
C3 -1.147 -1.657 -1.120
O4 -1.860 -0.700 -1.290
C5 0.299 -1.564 -0.742
C6 0.879 -0.436 -0.293
C7 0.154 0.850 0.000
O8 -0.165 1.538 -1.179
C9 0.993 1.790 0.863
C10 1.438 1.340 2.118
C11 2.244 2.203 2.846
N12 2.631 3.481 2.475
C13 2.165 3.820 1.271
C14 1.372 3.055 0.444
H15 -3.696 -2.651 -0.822
H16 -3.444 -4.192 -1.655
H17 -3.320 -2.620 -2.520
H18 -1.068 -3.577 -1.981
H19 -1.459 -3.610 -0.309
H20 0.921 -2.441 -0.953
H21 1.981 -0.487 -0.073
H22 -0.726 0.593 0.595
H23 -0.866 0.973 -1.530
H24 1.196 0.358 2.486
H25 2.613 1.899 3.808
H26 2.454 4.837 0.951
H27 1.059 3.412 -0.533

Forces:
C1 -0.193 -1.591 1.955
C2 -1.687 1.396 0.615
C3 1.314 -1.474 0.560
O4 -0.490 0.725 -0.189
C5 0.033 0.421 -0.539
C6 1.338 -0.711 0.381
C7 0.863 0.871 0.778
O8 -0.565 -0.431 -0.111
C9 -0.063 -0.880 0.077
C10 0.343 1.061 -0.577
C11 0.429 1.171 0.159
N12 -0.991 -2.213 -0.180
C13 0.740 1.756 0.234
C14 -0.474 -0.616 -0.533
H15 0.135 -0.059 -0.317
H16 0.165 0.897 -0.261
H17 -0.185 0.473 -1.152
H18 1.149 -0.766 -1.172
H19 0.114 0.004 0.148
H20 -0.318 0.286 0.230
H21 -1.190 0.213 -0.270
H22 -0.288 0.094 -0.163
H23 -0.134 0.231 -0.428
H24 -0.044 -0.116 0.119
H25 0.113 -0.104 0.284
H26 -0.183 -0.632 0.076
H27 0.071 -0.006 0.277